**Reaction thermochemistry (computed, isolated molecules, 298.15 K, ±3 kJ/mol)**

| reaction | ΔH (kJ/mol) | Gibbs energy of reaction (kJ/mol) |
| --- | --- | --- |
| OCc1cc2ccc(Cc3ccccc3)cc2o1 + C ⇌ CO + Cc1cc2ccc(Cc3ccccc3)cc2o1 | 14 | 5 |
| OCc1cc2ccc(Cc3ccccc3)cc2o1 ⇌ O=Cc1cc2ccc(Cc3ccccc3)cc2o1 + [H][H] | 67 | 33 |
| OCc1cc2ccc(Cl)cc2o1 + O[N+](=O)[O-] ⇌ O=[N+]([O-])c1c(CO)oc2cc(Cl)ccc12 + O | -119 | -110 |
| OCc1cc2ccc(Cl)cc2o1 + ClCl ⇌ OCc1cc2c(Cl)cc(Cl)cc2o1 + Cl | -121 | -118 |
| OCc1cc2ccc(F)cc2o1 + C ⇌ CO + Cc1cc2ccc(F)cc2o1 | 13 | 5 |
| OCc1cc2ccc(F)cc2o1 + ClCl ⇌ OCc1cc2cc(Cl)c(F)cc2o1 + Cl | -109 | -107 |
| OCc1ccc2cc(Br)oc2c1 ⇌ O=Cc1ccc2cc(Br)oc2c1 + [H][H] | 56 | 21 |
| OCc1ccc2cc(Br)oc2c1 + ClCl ⇌ OCc1ccc2cc(Br)oc2c1Cl + Cl | -113 | -110 |
| OCc1ccc2cc(C3CC3)oc2c1 + [H][H] ⇌ CC(C)c1cc2ccc(CO)cc2o1 | -155 | -122 |
| OCc1ccc2cc(C3CC3)oc2c1 + C ⇌ CO + Cc1ccc2cc(C3CC3)oc2c1 | 24 | 14 |
| OCc1ccc2cc(CO)oc2c1 + ClCl ⇌ OCc1cc2ccc(CO)c(Cl)c2o1 + Cl | -117 | -114 |
| OCc1ccc2cc(CO)oc2c1 + ClCl ⇌ OCc1ccc2cc(C(O)Cl)oc2c1 + Cl | -131 | -127 |